Distorted molecules: computed positions (Å) and forces (eV/Å, ±0.009); atoms in the order of the SMILES, hydrogens last

C#CCC(=O)O[C@@H](C)CCN:

Energy above the relaxed shape: 0.471 eV

24
positions, forces
C -0.763 -3.209 1.346 4.685 1.806 -3.825
C 0.166 -2.845 0.591 -3.839 -2.187 3.078
C 1.216 -2.538 -0.319 0.098 1.592 -1.955
C 1.492 -1.022 -0.257 1.381 0.337 -0.389
O 2.614 -0.561 -0.093 -1.689 -0.470 -0.079
O 0.373 -0.297 -0.493 0.734 -0.332 0.473
C 0.544 1.139 -0.432 1.235 0.645 -0.183
C 1.114 1.623 -1.764 -1.898 0.302 -0.155
C -0.768 1.763 -0.071 -0.827 0.706 -1.009
C -1.327 1.357 1.262 -0.581 -0.328 1.120
N -1.990 0.057 1.300 -1.289 0.692 0.233
H -1.490 -3.446 2.013 -1.618 -0.490 1.431
H 2.158 -3.038 -0.146 0.016 -0.196 0.197
H 0.896 -2.717 -1.396 0.299 -0.021 1.245
H 1.303 1.391 0.324 -0.317 -0.421 0.076
H 2.032 1.127 -1.973 0.719 -0.171 -0.192
H 1.225 2.719 -1.737 0.144 -0.481 -0.037
H 0.359 1.376 -2.545 0.617 0.205 0.295
H -1.509 1.517 -0.892 0.624 0.414 0.857
H -0.651 2.870 -0.021 0.168 -0.661 -0.432
H -0.530 1.315 2.035 -0.305 0.274 -0.453
H -2.071 2.125 1.599 0.657 -0.678 -0.226
H -2.842 0.088 0.731 0.581 -0.157 0.266
H -1.412 -0.685 0.976 0.409 -0.379 -0.335

C=C(C)/C(C)=C/c1ccc(C(F)(F)F)cc1:

Energy above the relaxed shape: 1.799 eV

29
positions, forces
C 4.285 -0.795 -0.109 -6.389 0.828 1.854
C 3.043 -0.857 0.617 2.961 0.009 -2.563
C 2.974 -1.565 1.915 2.469 1.545 1.498
C 1.815 -0.315 0.008 0.088 -1.487 3.734
C 1.921 0.333 -1.211 -1.260 4.442 -5.860
C 0.673 -0.442 0.711 -2.516 0.418 -0.659
C -0.770 -0.028 0.246 3.740 -0.468 0.156
C -1.226 -0.271 -1.050 0.128 -1.067 -0.035
C -2.508 0.135 -1.365 1.181 -0.834 -1.402
C -3.242 0.847 -0.438 -3.057 -0.603 -4.291
C -4.606 1.260 -0.969 -1.645 0.538 2.905
F -5.306 0.387 -1.663 0.779 -0.777 -1.158
F -4.586 2.403 -1.638 0.272 0.111 -0.320
F -5.460 1.455 0.111 0.846 0.504 -0.228
C -2.842 1.095 0.785 2.427 0.147 2.995
C -1.533 0.665 1.124 -1.590 1.084 2.006
H 4.319 -0.263 -1.005 0.107 0.584 -1.255
H 5.134 -1.165 0.267 2.903 -1.450 1.439
H 2.693 -0.874 2.741 -0.103 -0.260 -0.552
H 2.324 -2.392 1.976 -0.587 -1.089 -0.188
H 4.042 -1.816 2.177 -1.214 -0.333 -0.171
H 0.909 0.940 -1.567 2.501 -1.542 1.138
H 2.756 1.119 -1.328 -1.166 -1.122 0.686
H 2.119 -0.326 -2.072 -0.053 -0.109 0.300
H 0.673 -0.852 1.711 0.132 -0.103 -0.041
H -0.601 -0.920 -1.690 -0.642 0.666 0.181
H -2.912 -0.146 -2.350 0.033 0.401 0.624
H -3.432 1.569 1.536 -0.391 0.339 0.093
H -1.206 0.902 2.158 0.047 -0.373 -0.886

CC(C)(C)[SiH2]OCC(F)F:

Energy above the relaxed shape: 4.379 eV

24
positions, forces
C -0.601 1.528 -1.737 6.462 -5.431 4.796
C -1.126 0.692 -0.406 -3.357 0.938 -6.855
C -1.971 -0.533 -0.984 5.246 -3.583 5.113
C -2.091 1.638 0.153 0.405 1.212 4.018
Si 0.002 0.234 0.786 4.583 -0.017 1.426
O 1.088 -0.773 0.073 0.114 -1.718 -0.613
C 2.375 -1.194 0.331 4.042 4.423 0.959
C 2.633 -2.236 1.530 -7.311 1.687 -5.406
F 3.833 -2.462 1.626 6.247 -0.588 1.732
F 1.999 -1.737 2.601 0.496 -0.184 0.918
H -0.141 2.355 -1.275 1.018 1.188 0.179
H -1.276 1.869 -2.328 -4.702 1.442 -3.797
H 0.242 0.853 -2.244 -1.921 1.678 0.695
H -2.666 -0.203 -1.579 -3.729 1.773 -3.431
H -2.513 -1.046 -0.030 1.303 0.731 -2.355
H -1.213 -1.287 -1.547 -2.037 1.557 1.420
H -2.603 1.279 1.027 -0.305 -0.953 0.765
H -1.672 2.545 0.621 0.451 -0.038 -0.632
H -2.896 1.963 -0.381 -1.827 0.698 -2.461
H 0.888 1.413 1.223 -0.737 -0.561 0.088
H -0.694 -0.452 1.802 -0.603 -0.452 1.221
H 3.089 -1.384 -0.636 -2.266 -0.129 2.129
H 2.971 -0.055 0.770 -1.152 -3.199 -0.908
H 2.132 -3.121 1.130 -0.416 -0.476 1.000

CP(C)CCCC#N:

Energy above the relaxed shape: 2.381 eV

20
positions, forces
C 0.703 -2.048 0.736 10.931 0.586 1.618
P 1.324 -0.297 1.064 0.106 -0.594 -0.424
C 0.566 -0.086 2.710 3.247 -0.573 2.265
C 0.080 0.650 0.033 -1.474 0.817 2.081
C 0.300 0.612 -1.458 -3.188 -3.689 -0.526
C -0.846 1.326 -2.364 2.397 -2.309 2.899
C -2.087 0.690 -2.052 -6.186 -2.300 0.125
N -3.178 0.165 -1.914 5.229 2.377 -0.439
H -0.214 -2.052 0.868 -8.529 -0.767 1.328
H 1.054 -2.239 -0.231 0.056 -0.724 -1.516
H 1.419 -2.701 1.472 -2.246 1.302 -1.631
H 1.241 -0.726 3.578 -2.071 1.586 -2.582
H 0.741 0.963 2.988 -0.382 -0.225 0.101
H -0.461 -0.346 2.730 -0.988 -0.294 0.286
H 0.080 1.707 0.374 0.392 -0.327 -0.038
H -0.933 0.312 0.481 1.114 0.163 -1.510
H 1.217 0.988 -1.726 2.120 1.032 -0.520
H 0.302 -0.520 -1.724 0.083 1.806 0.013
H -0.725 2.290 -2.002 -0.654 2.162 0.158
H -0.526 1.210 -3.349 0.047 -0.028 -1.686

CN(C)C1=CCC[C@@H]1[S@@](C)=O:

Energy above the relaxed shape: 0.483 eV

26
positions, forces
C 1.853 -1.754 -0.728 -1.727 1.503 -0.365
N 0.530 -1.552 -0.136 -0.532 0.336 1.106
C 0.118 -2.664 0.734 1.191 2.008 1.425
C 0.253 -0.276 0.404 -0.520 -0.389 1.060
C -0.456 0.080 1.535 0.815 -3.177 -0.855
C -0.693 1.503 1.627 1.002 2.025 0.412
C 0.200 2.142 0.493 -0.606 -0.210 0.819
C 0.632 0.939 -0.362 0.700 1.031 0.040
S -0.091 0.994 -2.006 -1.237 -1.089 -0.349
C -1.864 0.729 -1.503 1.974 1.191 0.565
O -0.009 2.375 -2.495 0.182 0.794 -0.132
H 1.797 -2.684 -1.205 0.322 -1.357 -0.697
H 2.642 -1.704 -0.028 0.992 -0.041 0.915
H 1.970 -0.986 -1.486 0.315 -0.058 -0.117
H 0.734 -2.659 1.700 -0.767 -0.034 -0.971
H 0.315 -3.563 0.238 0.016 -1.346 -0.729
H -0.923 -2.536 0.992 -0.221 -0.199 -0.012
H -0.850 -0.689 2.240 0.303 0.897 -0.586
H -1.733 1.743 1.521 -0.678 0.233 -0.202
H -0.385 1.951 2.588 -0.175 -0.331 -0.189
H 1.095 2.595 0.941 -0.368 -0.074 -0.153
H -0.356 2.929 -0.044 0.461 -0.439 -0.063
H 1.715 1.003 -0.551 -0.280 -0.109 -0.114
H -1.915 -0.222 -1.061 -0.221 -1.265 0.575
H -2.387 0.770 -2.410 -0.856 0.191 -1.105
H -2.132 1.519 -0.796 -0.083 -0.093 -0.278

COC[C@@H](C=O)/C=C/CCl:

Energy above the relaxed shape: 0.325 eV

21
positions, forces
C -2.179 -1.973 1.916 0.079 -0.945 0.592
O -1.654 -0.709 1.669 0.873 0.539 -0.740
C -0.650 -0.753 0.630 -0.059 -1.073 1.838
C -0.163 0.620 0.388 2.257 1.031 1.726
C 0.371 1.197 1.783 -0.629 -0.031 -0.561
O 1.541 1.231 2.096 -0.838 -0.091 -0.214
C 0.963 0.615 -0.609 0.291 -0.662 1.830
C 0.800 1.045 -1.825 0.798 0.797 -2.785
C 1.918 1.034 -2.860 -0.123 -1.164 0.814
Cl 1.487 -0.065 -4.248 0.088 0.320 0.407
H -1.384 -2.693 2.276 -0.784 0.634 -0.377
H -2.667 -2.372 1.022 0.120 -0.158 -0.008
H -2.948 -1.862 2.691 0.304 -0.068 -0.134
H 0.210 -1.391 0.994 -0.821 0.362 -0.535
H -1.081 -1.146 -0.270 -0.174 -0.529 -0.544
H -0.963 1.255 0.092 -0.735 0.532 -0.415
H -0.454 1.579 2.462 0.810 -0.331 -0.474
H 1.945 0.232 -0.278 -0.671 0.172 -0.110
H -0.133 1.453 -2.186 -0.212 -0.033 0.104
H 2.848 0.643 -2.422 -0.404 0.023 -0.171
H 2.143 1.979 -3.301 -0.171 0.676 -0.241